Conformers, computed (isolated molecules, atoms numbered as in the SMILES, hydrogens last, ±0.4 kJ/mol)

OC[C@H](Cc1ccccc1)CC1CC1

conformer,shape,ΔE (kJ/mol)
1,H15-O1-C2-C3 -177°; O1-C2-C3-C4 64°; C2-C3-C4-C5 60°; C3-C4-C5-C6 -101°; C2-C3-C11-C12 -57°,0.00
2,H15-O1-C2-C3 -65°; O1-C2-C3-C4 -54°; C2-C3-C4-C5 -62°; C3-C4-C5-C6 87°; C2-C3-C11-C12 -170°,1.09
3,H15-O1-C2-C3 -179°; O1-C2-C3-C4 66°; C2-C3-C4-C5 173°; C3-C4-C5-C6 -71°; C2-C3-C11-C12 -58°,2.04
4,H15-O1-C2-C3 70°; O1-C2-C3-C4 59°; C2-C3-C4-C5 62°; C3-C4-C5-C6 -95°; C2-C3-C11-C12 -170°,2.27
5,H15-O1-C2-C3 -68°; O1-C2-C3-C4 -60°; C2-C3-C4-C5 172°; C3-C4-C5-C6 -72°; C2-C3-C11-C12 -69°,2.32

C=CO[C@H](/C=C/[Si](C)(C)C)C(C)(C)C

conformer,shape,ΔE (kJ/mol)
1,C1-C2-O3-C4 1°; C2-O3-C4-C5 -76°; O3-C4-C5-C6 141°; C5-C6-Si7-C8 0°; O3-C4-C11-C12 63°,0.00
2,C1-C2-O3-C4 5°; C2-O3-C4-C5 -79°; O3-C4-C5-C6 -13°; C5-C6-Si7-C8 2°; O3-C4-C11-C12 58°,0.72
3,C1-C2-O3-C4 177°; C2-O3-C4-C5 -75°; O3-C4-C5-C6 -11°; C5-C6-Si7-C8 -119°; O3-C4-C11-C12 -61°,3.61
4,C1-C2-O3-C4 171°; C2-O3-C4-C5 -71°; O3-C4-C5-C6 124°; C5-C6-Si7-C8 -123°; O3-C4-C11-C12 61°,4.17
5,C1-C2-O3-C4 -180°; C2-O3-C4-C5 -69°; O3-C4-C5-C6 127°; C5-C6-Si7-C8 62°; O3-C4-C11-C12 62°,8.90

C=CO[C@H](/C=C\[Si](C)(C)C)C(C)(C)C

conformer,shape,ΔE (kJ/mol)
1,C1-C2-O3-C4 3°; C2-O3-C4-C5 -76°; O3-C4-C5-C6 140°; C5-C6-Si7-C8 -14°; O3-C4-C11-C12 -179°,0.00
2,C1-C2-O3-C4 -179°; C2-O3-C4-C5 -70°; O3-C4-C5-C6 131°; C5-C6-Si7-C8 -138°; O3-C4-C11-C12 -58°,3.62
3,C1-C2-O3-C4 -169°; C2-O3-C4-C5 -135°; O3-C4-C5-C6 -9°; C5-C6-Si7-C8 -172°; O3-C4-C11-C12 -60°,6.36
4,C1-C2-O3-C4 9°; C2-O3-C4-C5 -85°; O3-C4-C5-C6 -19°; C5-C6-Si7-C8 -38°; O3-C4-C11-C12 180°,7.64

C#Cc1cccc(NC)c1NC(=O)c1ccco1

conformer,shape,ΔE (kJ/mol)
1,C6-C7-N8-C9 -7°; C7-C10-N11-C12 -53°; C10-N11-C12-O13 9°; N11-C12-C14-C15 -180°; hydrogen bond N8-H···O13 1.86 Å,0.00
2,C6-C7-N8-C9 -8°; C7-C10-N11-C12 -53°; C10-N11-C12-O13 11°; N11-C12-C14-C15 2°; hydrogen bond N8-H···O13 1.86 Å,12.65